A relaxed molecule, calculated positions (bohr). Atoms in no particular order

H1: at (-1.288, -5.449, -0.354)
C2: at (0.313, 3.376, 2.953)
H3: at (4.312, -5.964, 1.217)
C4: at (0.695, 5.499, 4.774)
C5: at (-3.668, 0.493, -3.974)
C6: at (0.699, 0.953, 3.513)
H7: at (1.346, 0.420, 5.384)
C8: at (-1.819, 1.127, -5.731)
H9: at (-1.205, -2.441, 2.523)
H10: at (-4.408, -0.802, -0.200)
H11: at (-1.056, 6.552, 5.048)
H12: at (2.092, 6.832, 4.057)
H13: at (-2.353, 1.735, -7.606)
H14: at (1.332, 4.810, 6.605)
C15: at (0.532, -6.300, -0.019)
H16: at (0.793, -8.252, -0.545)
C17: at (1.413, 0.183, -2.659)
H18: at (-0.328, 3.873, 1.071)
C19: at (2.495, -5.066, 0.969)
C20: at (-0.433, -0.459, -0.896)
C21: at (0.720, 0.967, -5.070)
H22: at (-5.644, 0.605, -4.480)
C23: at (0.292, -1.233, 1.748)
H24: at (3.382, 0.050, -2.135)
H25: at (2.163, 1.448, -6.432)
C26: at (-2.971, -0.302, -1.568)
O27: at (2.597, -2.645, 1.801)

Bonds of each atom but hydrogen, with their lengths:
C2: C4 2.823, C6 2.517, H18 2.049
C4: C2 2.823, H11 2.062, H12 2.060, H14 2.057
C5: C8 2.628, H22 2.043, C26 2.628
C6: C2 2.517, H7 2.050, C23 2.839
C8: C5 2.628, H13 2.042, C21 2.629
C15: H1 2.037, H16 2.038, C19 2.520
C17: C20 2.632, C21 2.628, H24 2.042
C19: H3 2.042, C15 2.520, O27 2.562
C20: C17 2.632, C23 2.849, C26 2.630
C21: C8 2.629, C17 2.628, H25 2.042
C23: C6 2.839, H9 2.074, C20 2.849, O27 2.704
C26: C5 2.628, H10 2.046, C20 2.630
O27: C19 2.562, C23 2.704

Double bonds: C2=C6, C15=C19
Aromatic bonds: C5:C8, C5:C26, C8:C21, C17:C20, C17:C21, C20:C26

SMILES: C=CO[C@@H](/C=C/C)c1ccccc1

Atoms in the order of the SMILES: C15, C19, O27, C23, C6, C2, C4, C20, C17, C21, C8, C5, C26